## Enthalpies of homolysis (calculated, isolated molecules, 298.15 K, from a machine-learned potential, ±0.5 kcal/mol)

### FC1CCN(S)CC1

bond: radicals formed, enthalpy of homolysis (kcal/mol)
C-F: fluorine atom ([F]) + SN1CC[CH]CC1, 115.3
C-H: FC1[CH]CN(S)CC1 + hydrogen atom ([H]), 101.5
C-H: F[C]1CCN(S)CC1 + hydrogen atom ([H]), 99.0
C-H: FC1C[CH]N(S)CC1 + hydrogen atom ([H]), 94.1
S-H: FC1CCN([S])CC1 + hydrogen atom ([H]), 70.4
N-S: FC1CC[N]CC1 + sulfanyl radical ([SH]), 63.1

### COc1ccnc(F)n1

C-F: COc1ccn[c]n1 + fluorine atom ([F]), 129.5
C-H: COc1[c]cnc(F)n1 + hydrogen atom ([H]), 117.5
C-H: COc1c[c]nc(F)n1 + hydrogen atom ([H]), 109.2
C-O: methoxy radical (C[O]) + Fc1n[c]ccn1, 107.7
C-H: [CH2]Oc1ccnc(F)n1 + hydrogen atom ([H]), 99.5
C-O: methyl radical ([CH3]) + [O]c1ccnc(F)n1, 81.6

### C#CCCC

C-H: [C]#CCCC + hydrogen atom ([H]), 133.1
C-C: [C]#C + [CH2]CC, 125.2
C-H: C#CCC[CH2] + hydrogen atom ([H]), 101.6
C-H: C#CC[CH]C + hydrogen atom ([H]), 99.7
C-C: C#CC[CH2] + methyl radical ([CH3]), 90.6
C-H: C#C[CH]CC + hydrogen atom ([H]), 89.3
C-C: C#C[CH2] + ethyl radical ([CH2]C), 78.2

### CCOC=CC(C)(C)C

C-H: CCOC=[C]C(C)(C)C + hydrogen atom ([H]), 109.3
C-H: CCO[C]=CC(C)(C)C + hydrogen atom ([H]), 108.6
C-H: [CH2]COC=CC(C)(C)C + hydrogen atom ([H]), 103.2
C-H: [CH2]C(C)(C)C=COCC + hydrogen atom ([H]), 102.3
C-O: CC[O] + [CH]=CC(C)(C)C, 99.5
C-C: [CH]=COCC + tert-butyl radical (C[C](C)C), 99.3
C-H: C[CH]OC=CC(C)(C)C + hydrogen atom ([H]), 96.6
C-C: methyl radical ([CH3]) + [CH2]OC=CC(C)(C)C, 89.1
C-C: CCOC=C[C](C)C + methyl radical ([CH3]), 73.7
C-O: ethyl radical ([CH2]C) + CC(C)(C)C=C[O], 63.3